**Isomers (computed, isolated molecules, 298.15 K)**

C13H16O2S (±1.1 kJ/mol)

isomer: enthalpy above the lowest of these (kJ/mol)
- Cc1ccc(/C=C\[C@H]2C[C@H]2S(C)(=O)=O)cc1: 9
- Cc1ccc(/C=C\[C@H]2C[C@@H]2S(C)(=O)=O)cc1: 4
- Cc1ccc(/C=C/[C@H]2C[C@H]2S(C)(=O)=O)cc1: 2
- Cc1ccc(/C=C/[C@H]2C[C@@H]2S(C)(=O)=O)cc1: 0

C5H5ClN2OS (±1.9 kJ/mol)

- C[S@](=O)c1nccc(Cl)n1: 15
- C[S@](=O)c1ccnc(Cl)n1: 0

C7H14N2O (±1.9 kJ/mol)

- C1CN[C@H]2CNCO[C@H]2C1: 27
- CCNC(=O)NCC1CC1: 0

C10H13N (±0.9 kJ/mol)

- C#C[C@@H]1CC[C@@H](CC#N)CC1: 0
- C#C[C@@H]1CC[C@H](CC#N)CC1: 0

C5H9NO3S (±1.9 kJ/mol)

- NS(=O)(=O)C1(C=O)CCC1: 144
- C[S@](=O)[C@@H](O)/C=C\C(N)=O: 102
- C[S@](=O)[C@@H]1COC(=O)[C@H]1N: 97
- CS(=O)(=O)OCCCC#N: 77
- CC(=O)NCC(=O)SCO: 0

C6H8N2O3 (±2 kJ/mol)

- N#C[C@H]1CCC[C@@H]1O[N+](=O)[O-]: 521
- C=C[C@H]1CC(=O)N([N+](=O)[O-])C1: 492
- C=C(C)C[C@](O)(C#N)[N+](=O)[O-]: 489
- N#CCC[C@H](CC=O)[N+](=O)[O-]: 432
- C#CCNC(=O)[C@H](N)C(=O)O: 209
- N#CN1CCO[C@H](C(=O)O)C1: 197
- CC(=O)Oc1cc(CO)n[nH]1: 185
- CC(=O)[C@H](N)C(=O)OCC#N: 175
- CN(CC#N)C(=O)CC(=O)O: 106
- CC(=O)[C@H]1NC(=O)[C@@H]1C(N)=O: 98
- N#CCCC(=O)NCC(=O)O: 56
- CC(=O)C[C@H]1NC(=O)NC1=O: 0